Calculated conformers (gas phase, atoms numbered as in the SMILES, hydrogens last, ±0.1 kcal/mol)

C#CCCC(=O)O/N=C/c1ccc(OC)cc1

conformer	shape	ΔE (kcal/mol)
1	C2-C3-C4-C5 -180°; C3-C4-C5-O6 0°; C4-C5-O7-N8 0°; C5-O7-N8-C9 -180°; N8-C9-C10-C11 0°	0.00
2	C2-C3-C4-C5 180°; C3-C4-C5-O6 1°; C4-C5-O7-N8 180°; C5-O7-N8-C9 180°; N8-C9-C10-C11 180°	0.12
3	C2-C3-C4-C5 180°; C3-C4-C5-O6 1°; C4-C5-O7-N8 -1°; C5-O7-N8-C9 178°; N8-C9-C10-C11 178°	0.21
4	C2-C3-C4-C5 180°; C3-C4-C5-O6 1°; C4-C5-O7-N8 -180°; C5-O7-N8-C9 -179°; N8-C9-C10-C11 -179°	0.22
5	C2-C3-C4-C5 -69°; C3-C4-C5-O6 -29°; C4-C5-O7-N8 177°; C5-O7-N8-C9 179°; N8-C9-C10-C11 2°	0.82

CC(=O)CCc1cccc(CN)c1

conformer	shape	ΔE (kcal/mol)
1	C1-C2-C4-C5 -158°; C2-C4-C5-C6 73°; C4-C5-C6-C7 83°; C9-C10-C11-N12 94°; C10-C11-N12-H26 -57°	0.00
2	C1-C2-C4-C5 -155°; C2-C4-C5-C6 72°; C4-C5-C6-C7 83°; C9-C10-C11-N12 -49°; C10-C11-N12-H26 178°	0.10
3	C1-C2-C4-C5 -156°; C2-C4-C5-C6 73°; C4-C5-C6-C7 -97°; C9-C10-C11-N12 -83°; C10-C11-N12-H26 -56°	0.16
4	C1-C2-C4-C5 -120°; C2-C4-C5-C6 65°; C4-C5-C6-C7 -93°; C9-C10-C11-N12 -90°; C10-C11-N12-H26 58°	0.35
5	C1-C2-C4-C5 -180°; C2-C4-C5-C6 180°; C4-C5-C6-C7 -89°; C9-C10-C11-N12 -90°; C10-C11-N12-H26 -58°	0.43

CC(=O)c1ccc2ncc(NC(=O)Sc3nc(Cl)n[nH]3)cc2c1

conformer	shape	ΔE (kcal/mol)
1	C1-C2-C4-C5 179°; C9-C10-N11-C12 177°; C10-N11-C12-O13 -2°; N11-C12-S14-C15 173°; C12-S14-C15-N16 -175°; hydrogen bond N20-H···O13 1.99 Å	0.00
2	C1-C2-C4-C5 0°; C9-C10-N11-C12 175°; C10-N11-C12-O13 -2°; N11-C12-S14-C15 172°; C12-S14-C15-N16 -175°; hydrogen bond N20-H···O13 1.99 Å	0.50
3	C1-C2-C4-C5 1°; C9-C10-N11-C12 2°; C10-N11-C12-O13 -2°; N11-C12-S14-C15 178°; C12-S14-C15-N16 -179°; hydrogen bond N20-H···O13 1.98 Å	1.83

C=C(C)[SiH2]OCc1ccc(OC)cc1

conformer	shape	ΔE (kcal/mol)
1	C1-C2-Si4-O5 -125°; C2-Si4-O5-C6 59°; Si4-O5-C6-C7 -88°; O5-C6-C7-C8 115°; C9-C10-O11-C12 1°	0.00
2	C1-C2-Si4-O5 -123°; C2-Si4-O5-C6 57°; Si4-O5-C6-C7 -89°; O5-C6-C7-C8 -62°; C9-C10-O11-C12 -1°	0.17
3	C1-C2-Si4-O5 -122°; C2-Si4-O5-C6 52°; Si4-O5-C6-C7 63°; O5-C6-C7-C8 68°; C9-C10-O11-C12 180°	0.66
4	C1-C2-Si4-O5 -120°; C2-Si4-O5-C6 59°; Si4-O5-C6-C7 -180°; O5-C6-C7-C8 -179°; C9-C10-O11-C12 179°	1.57

C#C[C@H]1CC[C@@H](S)C1

conformer	shape	ΔE (kcal/mol)
1	C5-C6-S7-H16 -177°	0.00
2	C5-C6-S7-H16 61°	0.14
3	C5-C6-S7-H16 61°	0.30
4	C5-C6-S7-H16 75°	0.30
5	C5-C6-S7-H16 -64°	0.37

C#CCCSCO

conformer	shape	ΔE (kcal/mol)
1	C2-C3-C4-S5 179°; C3-C4-S5-C6 79°; C4-S5-C6-O7 65°; S5-C6-O7-H15 53°	0.00
2	C2-C3-C4-S5 -177°; C3-C4-S5-C6 -76°; C4-S5-C6-O7 73°; S5-C6-O7-H15 57°	0.04
3	C2-C3-C4-S5 66°; C3-C4-S5-C6 -96°; C4-S5-C6-O7 -66°; S5-C6-O7-H15 -54°	0.35
4	C2-C3-C4-S5 -58°; C3-C4-S5-C6 -66°; C4-S5-C6-O7 73°; S5-C6-O7-H15 45°	0.50
5	C2-C3-C4-S5 -179°; C3-C4-S5-C6 178°; C4-S5-C6-O7 -66°; S5-C6-O7-H15 -55°	0.63